Bond lengths and angles of O=C1C[C@@H](C(F)(F)F)CCN1, computed (isolated molecules, atoms numbered as in the SMILES, hydrogens last):

bond     length (Å)
O1=C2    1.217
C2-C3    1.515
C3-C4    1.524
C4-C5    1.508
C5-F6    1.340
C5-F7    1.337
C5-F8    1.339
C4-C9    1.522
C9-C10   1.516
C10-N11  1.453
N11-C2   1.362

angle      value (degrees)
O1-C2-C3   121.1
O1-C2-N11  121.7
C3-C2-N11  117.1
C2-C3-C4   113.7
C3-C4-C5   111.0
C3-C4-C9   109.7
C5-C4-C9   111.6
C4-C5-F6   111.4
C4-C5-F7   111.6
C4-C5-F8   112.1
F6-C5-F7   107.1
F6-C5-F8   107.0
F7-C5-F8   107.2
C4-C9-C10  108.9